Calculated conformers (gas phase, atoms numbered as in the SMILES, hydrogens last, ±0.4 kJ/mol)

**CC(=O)[C@@H]1C[C@@H](/C=C\[N+](=O)[O-])[C@@H](B(O)O)c2ncnnc21**

conformer: shape, energy above the lowest (kJ/mol)
1: C1-C2-C4-C5 86°; C5-C6-C7-C8 -88°; C7-C8-N9-O10 -165°; C6-C12-B13-O14 71°; C12-B13-O14-H32 180°, 0.00
2: C1-C2-C4-C5 -159°; C5-C6-C7-C8 37°; C7-C8-N9-O10 28°; C6-C12-B13-O14 93°; C12-B13-O14-H32 -176°, 0.11
3: C1-C2-C4-C5 -179°; C5-C6-C7-C8 40°; C7-C8-N9-O10 23°; C6-C12-B13-O14 96°; C12-B13-O14-H32 -177°, 0.73
4: C1-C2-C4-C5 -96°; C5-C6-C7-C8 34°; C7-C8-N9-O10 31°; C6-C12-B13-O14 -79°; C12-B13-O14-H32 180°, 1.42
5: C1-C2-C4-C5 -97°; C5-C6-C7-C8 31°; C7-C8-N9-O10 36°; C6-C12-B13-O14 93°; C12-B13-O14-H32 -177°, 3.37

**CC(=O)[C@@H]1C[C@@H](/C=C\[N+](=O)[O-])[C@H](B(O)O)c2ncnnc21**

1: C1-C2-C4-C5 88°; C5-C6-C7-C8 -154°; C7-C8-N9-O10 -16°; C6-C12-B13-O14 -103°; C12-B13-O14-H32 179°; hydrogen bond O15-H···O10 2.25 Å, 0.00
2: C1-C2-C4-C5 -89°; C5-C6-C7-C8 -86°; C7-C8-N9-O10 -163°; C6-C12-B13-O14 -60°; C12-B13-O14-H32 -2°; hydrogen bond O14-H···O3 1.93 Å, 1.16
3: C1-C2-C4-C5 127°; C5-C6-C7-C8 -91°; C7-C8-N9-O10 -170°; C6-C12-B13-O14 -164°; C12-B13-O14-H32 4°; hydrogen bond O14-H···N17 1.92 Å, 10.95
4: C1-C2-C4-C5 -94°; C5-C6-C7-C8 -141°; C7-C8-N9-O10 165°; C6-C12-B13-O14 94°; C12-B13-O14-H32 -177°, 17.07

**NN[C@@H]1Cc2[nH]nnc2C[C@@H](S(N)(=O)=O)C1**

1: H17-N1-N2-C3 -94°; N1-N2-C3-C4 -165°; C10-C11-S12-N13 -55°; C11-S12-N13-H27 116°, 0.00
2: H17-N1-N2-C3 -97°; N1-N2-C3-C4 -166°; C10-C11-S12-N13 -169°; C11-S12-N13-H27 109°, 3.00
3: H17-N1-N2-C3 -87°; N1-N2-C3-C4 -72°; C10-C11-S12-N13 -174°; C11-S12-N13-H27 116°, 4.39
4: H17-N1-N2-C3 -151°; N1-N2-C3-C4 69°; C10-C11-S12-N13 59°; C11-S12-N13-H27 147°, 4.52
5: H17-N1-N2-C3 -152°; N1-N2-C3-C4 72°; C10-C11-S12-N13 -167°; C11-S12-N13-H27 107°, 6.82

**NN[C@@H]1Cc2[nH]nnc2C[C@H](S(N)(=O)=O)C1**

1: H17-N1-N2-C3 154°; N1-N2-C3-C4 -68°; C10-C11-S12-N13 -64°; C11-S12-N13-H27 -119°, 0.00
2: H17-N1-N2-C3 90°; N1-N2-C3-C4 69°; C10-C11-S12-N13 60°; C11-S12-N13-H27 -116°, 2.56
3: H17-N1-N2-C3 28°; N1-N2-C3-C4 -165°; C10-C11-S12-N13 60°; C11-S12-N13-H27 117°, 3.05
4: H17-N1-N2-C3 89°; N1-N2-C3-C4 -72°; C10-C11-S12-N13 -65°; C11-S12-N13-H27 116°, 4.81
5: H17-N1-N2-C3 -32°; N1-N2-C3-C4 -169°; C10-C11-S12-N13 172°; C11-S12-N13-H27 -113°, 9.28

**O=C(N[C@@]1(NO)CC[C@@H]2CCO[C@@H]21)[C@@H]1SC[C@H]2CCCCC[C@@H]21**

1: O1-C2-N3-C4 -11°; C2-N3-C4-N5 -55°; N3-C4-N5-O6 -50°; C4-N5-O6-H26 -88°; O1-C2-C14-S15 65°; hydrogen bond N5-H···O1 2.29 Å; hydrogen bond O6-H···O12 2.06 Å, 0.00
2: O1-C2-N3-C4 -15°; C2-N3-C4-N5 67°; N3-C4-N5-O6 51°; C4-N5-O6-H26 -53°; O1-C2-C14-S15 90°, 2.12
3: O1-C2-N3-C4 7°; C2-N3-C4-N5 178°; N3-C4-N5-O6 -51°; C4-N5-O6-H26 -86°; O1-C2-C14-S15 74°; hydrogen bond O6-H···O12 2.08 Å, 2.98
4: O1-C2-N3-C4 -3°; C2-N3-C4-N5 73°; N3-C4-N5-O6 76°; C4-N5-O6-H26 -125°; O1-C2-C14-S15 96°, 6.62
5: O1-C2-N3-C4 -13°; C2-N3-C4-N5 180°; N3-C4-N5-O6 46°; C4-N5-O6-H26 118°; O1-C2-C14-S15 82°, 9.31

**O=C(N[C@@]1(NO)CC[C@@H]2CCO[C@@H]21)[C@H]1SC[C@@H]2CCCCC[C@H]21**

1: O1-C2-N3-C4 -3°; C2-N3-C4-N5 175°; N3-C4-N5-O6 47°; C4-N5-O6-H26 119°; O1-C2-C14-S15 155°, 0.00
2: O1-C2-N3-C4 0°; C2-N3-C4-N5 177°; N3-C4-N5-O6 -67°; C4-N5-O6-H26 -63°; O1-C2-C14-S15 155°; hydrogen bond O6-H···O12 1.90 Å, 2.18
3: O1-C2-N3-C4 -10°; C2-N3-C4-N5 -55°; N3-C4-N5-O6 -47°; C4-N5-O6-H26 -82°; O1-C2-C14-S15 -68°; hydrogen bond N5-H···O1 2.28 Å; hydrogen bond O6-H···O12 2.00 Å, 2.36
4: O1-C2-N3-C4 10°; C2-N3-C4-N5 47°; N3-C4-N5-O6 50°; C4-N5-O6-H26 130°; O1-C2-C14-S15 157°; hydrogen bond N5-H···O1 2.23 Å, 11.35
5: O1-C2-N3-C4 -13°; C2-N3-C4-N5 -91°; N3-C4-N5-O6 49°; C4-N5-O6-H26 115°; O1-C2-C14-S15 149°, 17.49